# Conformers (calculated, gas phase, atoms numbered as in the SMILES, hydrogens last, ±0.4 kJ/mol)

## C[C@@H]1Nc2nnccc2N1C[C@@H](C(F)(F)F)S(C)(=O)=O

conformer	shape	relative energy (kJ/mol)
1	C9-N10-C11-C12 -120°; N10-C11-C12-C13 86°; C11-C12-C13-F14 -173°; C11-C12-S17-C18 -176°	0.00
2	C9-N10-C11-C12 82°; N10-C11-C12-C13 87°; C11-C12-C13-F14 71°; C11-C12-S17-C18 -172°	1.98
3	C9-N10-C11-C12 67°; N10-C11-C12-C13 96°; C11-C12-C13-F14 -170°; C11-C12-S17-C18 -175°	2.40
4	C9-N10-C11-C12 101°; N10-C11-C12-C13 170°; C11-C12-C13-F14 -173°; C11-C12-S17-C18 -166°	5.01

## C[C@@H]1O[C@@H](B(O)O)[C@@H]2CO[C@H]21

conformer	shape	relative energy (kJ/mol)
1	O3-C4-B5-O6 -176°; C4-B5-O6-H17 -180°; C4-B5-O7-H18 -3°; hydrogen bond O7-H···O3 2.11 Å	0.00
2	O3-C4-B5-O6 6°; C4-B5-O6-H17 -3°; C4-B5-O7-H18 1°; hydrogen bond O6-H···O3 2.12 Å	11.02
3	O3-C4-B5-O6 -131°; C4-B5-O6-H17 -177°; C4-B5-O7-H18 180°	30.50
4	O3-C4-B5-O6 72°; C4-B5-O6-H17 -176°; C4-B5-O7-H18 179°	30.51

## C[C@@H]1O[C@H](B(O)O)[C@@H]2CO[C@@H]21

conformer	shape	relative energy (kJ/mol)
1	O3-C4-B5-O6 -3°; C4-B5-O6-H17 1°; C4-B5-O7-H18 179°; hydrogen bond O6-H···O3 2.15 Å	0.00
2	O3-C4-B5-O6 -6°; C4-B5-O6-H17 2°; C4-B5-O7-H18 -3°; hydrogen bond O6-H···O3 2.15 Å	12.12
3	O3-C4-B5-O6 6°; C4-B5-O6-H17 -180°; C4-B5-O7-H18 -179°	32.26

## C[C@@H]1O[C@@](C)(B(O)O)NC[C@@H]1Br

conformer	shape	relative energy (kJ/mol)
1	O3-C4-B6-O7 154°; C4-B6-O7-H20 -3°; C4-B6-O8-H21 3°; C1 on C2 equatorial; C5 on C4 equatorial; B6 on C4 axial; Br12 on C11 axial	0.00
2	O3-C4-B6-O7 156°; C4-B6-O7-H20 -5°; C4-B6-O8-H21 -176°; C1 on C2 equatorial; C5 on C4 equatorial; B6 on C4 axial; Br12 on C11 axial; hydrogen bond O7-H···N9 2.27 Å	0.97
3	O3-C4-B6-O7 152°; C4-B6-O7-H20 175°; C4-B6-O8-H21 -175°; C1 on C2 equatorial; C5 on C4 equatorial; B6 on C4 axial; Br12 on C11 axial	30.24
4	O3-C4-B6-O7 159°; C4-B6-O7-H20 174°; C4-B6-O8-H21 -175°; C1 on C2 equatorial; C5 on C4 equatorial; B6 on C4 axial; Br12 on C11 axial	46.71

## C[C@@H]1O[C@@](C)(B(O)O)NC[C@H]1Br

conformer	shape	relative energy (kJ/mol)
1	O3-C4-B6-O7 -30°; C4-B6-O7-H20 -176°; C4-B6-O8-H21 -5°; C1 on C2 equatorial; C5 on C4 equatorial; B6 on C4 axial; Br12 on C11 equatorial; hydrogen bond O8-H···N9 2.28 Å	0.00
2	O3-C4-B6-O7 154°; C4-B6-O7-H20 -4°; C4-B6-O8-H21 4°; C1 on C2 equatorial; C5 on C4 equatorial; B6 on C4 axial; Br12 on C11 equatorial	0.59
3	O3-C4-B6-O7 153°; C4-B6-O7-H20 176°; C4-B6-O8-H21 5°; C1 on C2 equatorial; C5 on C4 equatorial; B6 on C4 axial; Br12 on C11 equatorial	6.03
4	O3-C4-B6-O7 -23°; C4-B6-O7-H20 8°; C4-B6-O8-H21 -8°; hydrogen bond O7-H···O3 2.20 Å	38.21
5	O3-C4-B6-O7 90°; C4-B6-O7-H20 -178°; C4-B6-O8-H21 175°; hydrogen bond N9-H···O7 2.29 Å	40.05

## C[C@@H]1O[C@](C)(B(O)O)NC[C@@H]1Br

conformer	shape	relative energy (kJ/mol)
1	O3-C4-B6-O7 -11°; C4-B6-O7-H20 2°; C4-B6-O8-H21 179°; C1 on C2 equatorial; C5 on C4 axial; B6 on C4 equatorial; Br12 on C11 axial; hydrogen bond O7-H···O3 2.06 Å	0.00
2	O3-C4-B6-O7 20°; C4-B6-O7-H20 -7°; C4-B6-O8-H21 4°; C1 on C2 equatorial; C5 on C4 axial; B6 on C4 equatorial; Br12 on C11 axial; hydrogen bond O7-H···O3 2.17 Å	0.68
3	O3-C4-B6-O7 -89°; C4-B6-O7-H20 177°; C4-B6-O8-H21 -177°; C1 on C2 equatorial; C5 on C4 axial; B6 on C4 equatorial; Br12 on C11 axial	23.44
4	O3-C4-B6-O7 135°; C4-B6-O7-H20 176°; C4-B6-O8-H21 -177°	44.74